# Computed weakest bonds of unstable molecules (isolated molecules, 298.15 K, from a machine-learned potential, ±1.9 kJ/mol)

| molecule | weakest bond | bond dissociation enthalpy (kJ/mol) |
| --- | --- | --- |
| COOCCC(C)C | O-O | 160 |